**Calculated enthalpies of homolysis (gas phase, 298.15 K, from a machine-learned potential, ±3 kJ/mol)**

C=C(COC=C[N+](=O)[O-])CC(=O)O

| bond | radicals formed | enthalpy of homolysis (kJ/mol) |
| --- | --- | --- |
| C-C | C=[C]CC(=O)O + [CH2]OC=C[N+](=O)[O-] | 421 |
| C-O | [CH2]C(=C)CC(=O)O + [O]C=C[N+](=O)[O-] | 243 |
| C-O | C=C(C[O])CC(=O)O + [CH]=C[N+](=O)[O-] | 435 |
| C-C | C=[C]COC=C[N+](=O)[O-] + [CH2]C(=O)O | 407 |
| C-C | [CH2]C(=C)COC=C[N+](=O)[O-] + O=[C]O | 334 |
| C-O | C=C(C[C]=O)COC=C[N+](=O)[O-] + hydroxyl radical ([OH]) | 459 |
| C-H | [CH]=C(COC=C[N+](=O)[O-])CC(=O)O + hydrogen atom ([H]) | 472 |
| C-H | C=C([CH]OC=C[N+](=O)[O-])CC(=O)O + hydrogen atom ([H]) | 365 |
| C-H | C=C(CO[C]=C[N+](=O)[O-])CC(=O)O + hydrogen atom ([H]) | 462 |
| C-H | C=C(COC=[C][N+](=O)[O-])CC(=O)O + hydrogen atom ([H]) | 491 |
| C-H | C=C([CH]C(=O)O)COC=C[N+](=O)[O-] + hydrogen atom ([H]) | 351 |
| O-H | C=C(COC=C[N+](=O)[O-])CC([O])=O + hydrogen atom ([H]) | 467 |
| C-N | [CH]=COCC(=C)CC(=O)O + O=[N+][O-] | 312 |

C=C(COC=C[N+](=O)[O-])Oc1ccccc1

| bond | radicals formed | enthalpy of homolysis (kJ/mol) |
| --- | --- | --- |
| C-C | C=[C]Oc1ccccc1 + [CH2]OC=C[N+](=O)[O-] | 414 |
| C-O | [CH2]C(=C)Oc1ccccc1 + [O]C=C[N+](=O)[O-] | 238 |
| C-O | C=C(C[O])Oc1ccccc1 + [CH]=C[N+](=O)[O-] | 437 |
| C-O | C=[C]COC=C[N+](=O)[O-] + phenoxy radical ([O]c1ccccc1) | 332 |
| C-O | C=C([O])COC=C[N+](=O)[O-] + phenyl radical ([c]1ccccc1) | 328 |
| C-H | [CH]=C(COC=C[N+](=O)[O-])Oc1ccccc1 + hydrogen atom ([H]) | 480 |
| C-H | C=C([CH]OC=C[N+](=O)[O-])Oc1ccccc1 + hydrogen atom ([H]) | 368 |
| C-H | C=C(CO[C]=C[N+](=O)[O-])Oc1ccccc1 + hydrogen atom ([H]) | 461 |
| C-H | C=C(COC=[C][N+](=O)[O-])Oc1ccccc1 + hydrogen atom ([H]) | 486 |
| C-H | C=C(COC=C[N+](=O)[O-])Oc1[c]cccc1 + hydrogen atom ([H]) | 479 |
| C-H | C=C(COC=C[N+](=O)[O-])Oc1c[c]ccc1 + hydrogen atom ([H]) | 472 |
| C-H | C=C(COC=C[N+](=O)[O-])Oc1cc[c]cc1 + hydrogen atom ([H]) | 475 |
| C-N | [CH]=COCC(=C)Oc1ccccc1 + O=[N+][O-] | 305 |

C=C(COC=C[N+](=O)[O-])S(C)=O

| bond | radicals formed | enthalpy of homolysis (kJ/mol) |
| --- | --- | --- |
| C-C | C=[C]S(C)=O + [CH2]OC=C[N+](=O)[O-] | 409 |
| C-O | [CH2]C(=C)S(C)=O + [O]C=C[N+](=O)[O-] | 231 |
| C-O | C=C(C[O])S(C)=O + [CH]=C[N+](=O)[O-] | 433 |
| C-S | C=[C]COC=C[N+](=O)[O-] + C[S]=O | 262 |
| C-S | C=C(COC=C[N+](=O)[O-])[S]=O + methyl radical ([CH3]) | 218 |
| C-H | [CH]=C(COC=C[N+](=O)[O-])S(C)=O + hydrogen atom ([H]) | 466 |
| C-H | C=C([CH]OC=C[N+](=O)[O-])S(C)=O + hydrogen atom ([H]) | 355 |
| C-H | C=C(CO[C]=C[N+](=O)[O-])S(C)=O + hydrogen atom ([H]) | 466 |
| C-H | C=C(COC=[C][N+](=O)[O-])S(C)=O + hydrogen atom ([H]) | 492 |
| C-H | [CH2]S(=O)C(=C)COC=C[N+](=O)[O-] + hydrogen atom ([H]) | 423 |
| C-N | [CH]=COCC(=C)S(C)=O + O=[N+][O-] | 301 |

C=C(COC=C[SiH3])B(O)O

| bond | radicals formed | enthalpy of homolysis (kJ/mol) |
| --- | --- | --- |
| C-C | C=[C]B(O)O + [CH2]OC=C[SiH3] | 392 |
| C-O | [CH2]C(=C)B(O)O + [O]C=C[SiH3] | 230 |
| C-O | C=C(C[O])B(O)O + [CH]=C[SiH3] | 418 |
| C-Si | [CH]=COCC(=C)B(O)O + [SiH3] | 424 |
| C-B | C=[C]COC=C[SiH3] + O[B]O | 485 |
| B-O | C=C([B]O)COC=C[SiH3] + hydroxyl radical ([OH]) | 629 |
| C-H | [CH]=C(COC=C[SiH3])B(O)O + hydrogen atom ([H]) | 463 |
| C-H | C=C([CH]OC=C[SiH3])B(O)O + hydrogen atom ([H]) | 351 |
| C-H | C=C(CO[C]=C[SiH3])B(O)O + hydrogen atom ([H]) | 454 |
| C-H | C=C(COC=[C][SiH3])B(O)O + hydrogen atom ([H]) | 442 |
| Si-H | C=C(COC=C[SiH2])B(O)O + hydrogen atom ([H]) | 380 |
| O-H | C=C(COC=C[SiH3])B([O])O + hydrogen atom ([H]) | 487 |

C=C(COC=C[Si](C)(C)C)CC(=O)O

| bond | radicals formed | enthalpy of homolysis (kJ/mol) |
| --- | --- | --- |
| C-C | C=[C]CC(=O)O + [CH2]OC=C[Si](C)(C)C | 414 |
| C-O | [CH2]C(=C)CC(=O)O + C[Si](C)(C)C=C[O] | 221 |
| C-O | C=C(C[O])CC(=O)O + [CH]=C[Si](C)(C)C | 416 |
| C-Si | [CH]=COCC(=C)CC(=O)O + C[Si](C)C | 448 |
| C-Si | C=C(COC=C[Si](C)C)CC(=O)O + methyl radical ([CH3]) | 383 |
| C-C | C=[C]COC=C[Si](C)(C)C + [CH2]C(=O)O | 407 |
| C-C | [CH2]C(=C)COC=C[Si](C)(C)C + O=[C]O | 335 |
| C-O | C=C(C[C]=O)COC=C[Si](C)(C)C + hydroxyl radical ([OH]) | 456 |
| C-H | [CH]=C(COC=C[Si](C)(C)C)CC(=O)O + hydrogen atom ([H]) | 471 |
| C-H | C=C([CH]OC=C[Si](C)(C)C)CC(=O)O + hydrogen atom ([H]) | 354 |
| C-H | C=C(CO[C]=C[Si](C)(C)C)CC(=O)O + hydrogen atom ([H]) | 447 |
| C-H | C=C(COC=[C][Si](C)(C)C)CC(=O)O + hydrogen atom ([H]) | 438 |
| C-H | [CH2][Si](C)(C)C=COCC(=C)CC(=O)O + hydrogen atom ([H]) | 424 |
| C-H | C=C([CH]C(=O)O)COC=C[Si](C)(C)C + hydrogen atom ([H]) | 351 |
| O-H | C=C(COC=C[Si](C)(C)C)CC([O])=O + hydrogen atom ([H]) | 459 |

C=C(COC=Cc1ccc(C#N)cc1)C(C)C

| bond | radicals formed | enthalpy of homolysis (kJ/mol) |
| --- | --- | --- |
| C-C | C=[C]C(C)C + [CH2]OC=Cc1ccc(C#N)cc1 | 407 |
| C-O | [CH2]C(=C)C(C)C + N#Cc1ccc(C=C[O])cc1 | 191 |
| C-O | C=C(C[O])C(C)C + [CH]=Cc1ccc(C#N)cc1 | 426 |
| C-C | [CH]=COCC(=C)C(C)C + N#Cc1cc[c]cc1 | 499 |
| C-C | C=C(COC=Cc1cc[c]cc1)C(C)C + [C]#N | 565 |
| C-C | C=[C]COC=Cc1ccc(C#N)cc1 + isopropyl radical (C[CH]C) | 412 |
| C-C | C=C([CH]C)COC=Cc1ccc(C#N)cc1 + methyl radical ([CH3]) | 317 |
| C-H | [CH]=C(COC=Cc1ccc(C#N)cc1)C(C)C + hydrogen atom ([H]) | 467 |
| C-H | C=C([CH]OC=Cc1ccc(C#N)cc1)C(C)C + hydrogen atom ([H]) | 359 |
| C-H | C=C(CO[C]=Cc1ccc(C#N)cc1)C(C)C + hydrogen atom ([H]) | 454 |
| C-H | C=C(COC=[C]c1ccc(C#N)cc1)C(C)C + hydrogen atom ([H]) | 441 |
| C-H | C=C(COC=Cc1[c]cc(C#N)cc1)C(C)C + hydrogen atom ([H]) | 474 |
| C-H | C=C(COC=Cc1c[c]c(C#N)cc1)C(C)C + hydrogen atom ([H]) | 477 |
| C-H | C=C(COC=Cc1ccc(C#N)cc1)[C](C)C + hydrogen atom ([H]) | 355 |
| C-H | [CH2]C(C)C(=C)COC=Cc1ccc(C#N)cc1 + hydrogen atom ([H]) | 427 |

C=C(COC=Cc1ccc(C)cc1)C(=O)O

| bond | radicals formed | enthalpy of homolysis (kJ/mol) |
| --- | --- | --- |
| C-C | C=[C]C(=O)O + [CH2]OC=Cc1ccc(C)cc1 | 422 |
| C-O | [CH2]C(=C)C(=O)O + Cc1ccc(C=C[O])cc1 | 180 |
| C-O | C=C(C[O])C(=O)O + [CH]=Cc1ccc(C)cc1 | 418 |
| C-C | [CH]=COCC(=C)C(=O)O + Cc1cc[c]cc1 | 492 |
| C-C | C=C(COC=Cc1cc[c]cc1)C(=O)O + methyl radical ([CH3]) | 433 |
| C-C | C=[C]COC=Cc1ccc(C)cc1 + O=[C]O | 434 |
| C-O | C=C([C]=O)COC=Cc1ccc(C)cc1 + hydroxyl radical ([OH]) | 455 |
| C-H | [CH]=C(COC=Cc1ccc(C)cc1)C(=O)O + hydrogen atom ([H]) | 473 |
| C-H | C=C([CH]OC=Cc1ccc(C)cc1)C(=O)O + hydrogen atom ([H]) | 348 |
| C-H | C=C(CO[C]=Cc1ccc(C)cc1)C(=O)O + hydrogen atom ([H]) | 456 |
| C-H | C=C(COC=[C]c1ccc(C)cc1)C(=O)O + hydrogen atom ([H]) | 436 |
| C-H | C=C(COC=Cc1[c]cc(C)cc1)C(=O)O + hydrogen atom ([H]) | 470 |
| C-H | C=C(COC=Cc1c[c]c(C)cc1)C(=O)O + hydrogen atom ([H]) | 470 |
| C-H | [CH2]c1ccc(C=COCC(=C)C(=O)O)cc1 + hydrogen atom ([H]) | 368 |
| O-H | C=C(COC=Cc1ccc(C)cc1)C([O])=O + hydrogen atom ([H]) | 462 |

C=C(COC=Cc1ccc(F)cc1)[N+](=O)[O-]

| bond | radicals formed | enthalpy of homolysis (kJ/mol) |
| --- | --- | --- |
| C-C | C=[C][N+](=O)[O-] + [CH2]OC=Cc1ccc(F)cc1 | 439 |
| C-O | [CH2]C(=C)[N+](=O)[O-] + [O]C=Cc1ccc(F)cc1 | 178 |
| C-O | C=C(C[O])[N+](=O)[O-] + [CH]=Cc1ccc(F)cc1 | 419 |
| C-C | [CH]=COCC(=C)[N+](=O)[O-] + Fc1cc[c]cc1 | 493 |
| C-F | C=C(COC=Cc1cc[c]cc1)[N+](=O)[O-] + fluorine atom ([F]) | 530 |
| C-H | [CH]=C(COC=Cc1ccc(F)cc1)[N+](=O)[O-] + hydrogen atom ([H]) | 482 |
| C-H | C=C([CH]OC=Cc1ccc(F)cc1)[N+](=O)[O-] + hydrogen atom ([H]) | 349 |
| C-H | C=C(CO[C]=Cc1ccc(F)cc1)[N+](=O)[O-] + hydrogen atom ([H]) | 458 |
| C-H | C=C(COC=[C]c1ccc(F)cc1)[N+](=O)[O-] + hydrogen atom ([H]) | 438 |
| C-H | C=C(COC=Cc1[c]cc(F)cc1)[N+](=O)[O-] + hydrogen atom ([H]) | 470 |
| C-H | C=C(COC=Cc1c[c]c(F)cc1)[N+](=O)[O-] + hydrogen atom ([H]) | 482 |
| C-N | C=[C]COC=Cc1ccc(F)cc1 + O=[N+][O-] | 294 |